# Reaction enthalpies from bond strengths, computed (gas phase, 298.15 K, bond dissociation enthalpies in kJ/mol, machine-learned potential, ±2 kJ/mol)

Cc1ccc(-c2ccc(C)s2)cc1 + methane (C) → ethane (CC) + 2-(4-methylphenyl)thiophene (Cc1ccc(-c2cccs2)cc1): ΔH 22 kJ/mol
  broken: C-C in Cc1ccc(-c2ccc(C)s2)cc1 453, C-H in methane (C) 438
  formed: C-C in ethane (CC) 377, C-H in 2-(4-methylphenyl)thiophene (Cc1ccc(-c2cccs2)cc1) 492